Isomers, calculated (isolated molecules, 298.15 K)

**C10H16SSi (±0.9 kJ/mol)**

isomer: enthalpy above the lowest of these (kJ/mol)
- C[Si](C)(C)[C@H]1C[C@@H]1c1cccs1: 1
- C[Si](C)(C)[C@H]1C[C@H]1c1cccs1: 0

**C13H17N (±3 kJ/mol)**

- C#CC[C@H](CN)Cc1ccc(C)cc1: 105
- CC#C[C@H](CN)CCc1ccccc1: 98
- c1ccc(N2CC[C@H](C3CC3)C2)cc1: 54
- C=CC1CCN(c2ccccc2)CC1: 23
- C=CN1CCC(c2ccccc2)CC1: 8
- C=C[C@H]1CCC[C@@H](c2ccccc2)N1: 0

**C5H7NO2 (±0.8 kJ/mol)**

- N#C[C@H]1C[C@@H](O)CO1: 5
- N#C[C@H]1C[C@H](O)CO1: 0